Enthalpies of isomers (calculated, gas phase, 298.15 K):

C19H16N2O3 (±1 kcal/mol)

{"isomer": "OCCc1cc(C#Cc2nc(O)oc2Cc2ccccc2)ccn1", "delta_h_relative_to_the_lowest_isomer_listed_kcal_per_mol": 59.2}
{"isomer": "C=Cc1occc1Cc1cc(C(=O)Cc2cncc(O)c2)ccn1", "delta_h_relative_to_the_lowest_isomer_listed_kcal_per_mol": 48.6}
{"isomer": "COC(=O)c1cnc2ccccc2c1C(=O)Nc1ccccc1C", "delta_h_relative_to_the_lowest_isomer_listed_kcal_per_mol": 0.0}

C17H30N2O2 (±0.3 kcal/mol)

{"isomer": "COC(=O)CN([C@H]1CC[C@H]2CCCC[C@H]2C1)[C@H]1CCCN1", "delta_h_relative_to_the_lowest_isomer_listed_kcal_per_mol": 4.9}
{"isomer": "COC(=O)CN([C@H]1CC[C@H]2CCCC[C@H]2C1)[C@@H]1CCCN1", "delta_h_relative_to_the_lowest_isomer_listed_kcal_per_mol": 3.8}
{"isomer": "COC(=O)CN([C@H]1CC[C@H]2CCCC[C@@H]2C1)[C@H]1CCCN1", "delta_h_relative_to_the_lowest_isomer_listed_kcal_per_mol": 3.2}
{"isomer": "COC(=O)CN([C@H]1CC[C@H]2CCCC[C@@H]2C1)[C@@H]1CCCN1", "delta_h_relative_to_the_lowest_isomer_listed_kcal_per_mol": 0.0}